# Enthalpies of isomers of C10H6N6O4, calculated (gas phase, 298.15 K, from a machine-learned potential, ±1.3 kJ/mol)

{"isomer": "O=C(Oc1[nH]nc2cc(/C=N/O)cnc12)c1ncon1", "delta_h_relative_to_the_lowest_isomer_listed_kj_per_mol": 0.0}
{"isomer": "O=C(Oc1[nH]nc2cc(/C=N\\O)cnc12)c1ncon1", "delta_h_relative_to_the_lowest_isomer_listed_kj_per_mol": 8.9}